Calculated conformers (gas phase, atoms numbered as in the SMILES, hydrogens last, ±0.1 kcal/mol)

CC[C@]12CNCC[C@@]1(C#Cc1cnccn1)CSC[C@@H]2C(=O)OC

{"conformer": "1", "shape": "C1-C2-C3-C4 174°; C19-C20-C21-O22 149°; C20-C21-O23-C24 -179°; C2 on C3 equatorial; C20 on C3 axial; C9 on C8 axial; C17 on C8 equatorial; C2 on C3 axial; C4 on C3 equatorial; C7 on C8 axial; C9 on C8 equatorial; C21 on C20 equatorial", "energy_above_the_lowest_kcal_per_mol": 0.00}
{"conformer": "2", "shape": "C1-C2-C3-C4 71°; C19-C20-C21-O22 156°; C20-C21-O23-C24 -179°", "energy_above_the_lowest_kcal_per_mol": 4.37}
{"conformer": "3", "shape": "C1-C2-C3-C4 71°; C19-C20-C21-O22 -20°; C20-C21-O23-C24 179°", "energy_above_the_lowest_kcal_per_mol": 4.38}
{"conformer": "4", "shape": "C1-C2-C3-C4 71°; C19-C20-C21-O22 -20°; C20-C21-O23-C24 179°", "energy_above_the_lowest_kcal_per_mol": 4.56}

OCCNC(=S)NOC(F)(F)F

{"conformer": "1", "shape": "H13-O1-C2-C3 174°; O1-C2-C3-N4 -56°; C2-C3-N4-C5 -152°; C3-N4-C5-S6 2°; N4-C5-N7-O8 27°", "energy_above_the_lowest_kcal_per_mol": 0.00}
{"conformer": "2", "shape": "H13-O1-C2-C3 -87°; O1-C2-C3-N4 61°; C2-C3-N4-C5 85°; C3-N4-C5-S6 4°; N4-C5-N7-O8 -26°", "energy_above_the_lowest_kcal_per_mol": 0.33}
{"conformer": "3", "shape": "H13-O1-C2-C3 -82°; O1-C2-C3-N4 -60°; C2-C3-N4-C5 -93°; C3-N4-C5-S6 -7°; N4-C5-N7-O8 28°", "energy_above_the_lowest_kcal_per_mol": 1.17}
{"conformer": "4", "shape": "H13-O1-C2-C3 19°; O1-C2-C3-N4 -75°; C2-C3-N4-C5 90°; C3-N4-C5-S6 -3°; N4-C5-N7-O8 -28°", "energy_above_the_lowest_kcal_per_mol": 1.17}
{"conformer": "5", "shape": "H13-O1-C2-C3 -77°; O1-C2-C3-N4 177°; C2-C3-N4-C5 -84°; C3-N4-C5-S6 -1°; N4-C5-N7-O8 27°", "energy_above_the_lowest_kcal_per_mol": 1.36}

CCC(C)(C)[C@]1(CO)CC[C@@H](C(=O)OC)c2cscc21

{"conformer": "1", "shape": "C1-C2-C3-C4 -49°; C2-C3-C6-C7 -168°; C3-C6-C7-O8 -175°; C6-C7-O8-H34 -63°; C10-C11-C12-O13 19°", "energy_above_the_lowest_kcal_per_mol": 0.00}
{"conformer": "2", "shape": "C1-C2-C3-C4 -48°; C2-C3-C6-C7 -168°; C3-C6-C7-O8 78°; C6-C7-O8-H34 67°; C10-C11-C12-O13 24°", "energy_above_the_lowest_kcal_per_mol": 0.51}
{"conformer": "3", "shape": "C1-C2-C3-C4 -51°; C2-C3-C6-C7 -50°; C3-C6-C7-O8 -174°; C6-C7-O8-H34 -63°; C10-C11-C12-O13 20°", "energy_above_the_lowest_kcal_per_mol": 0.62}
{"conformer": "4", "shape": "C1-C2-C3-C4 70°; C2-C3-C6-C7 -159°; C3-C6-C7-O8 -58°; C6-C7-O8-H34 -83°; C10-C11-C12-O13 23°", "energy_above_the_lowest_kcal_per_mol": 1.34}
{"conformer": "5", "shape": "C1-C2-C3-C4 -49°; C2-C3-C6-C7 -38°; C3-C6-C7-O8 -60°; C6-C7-O8-H34 -171°; C10-C11-C12-O13 -151°", "energy_above_the_lowest_kcal_per_mol": 1.73}